Bonds broken and formed, computed (gas phase, 298.15 K, bond dissociation enthalpies in kcal/mol, machine-learned potential, ±0.5 kcal/mol)

CN(C=O)CC(F)F + Br -> O=CN(CBr)CC(F)F + [H][H]: ΔH 12.7 kcal/mol
  broken: C-H in CN(C=O)CC(F)F 94.6, Br-H in Br 87.2
  formed: C-Br in O=CN(CBr)CC(F)F 65.0, H-H in [H][H] 104.1